**Proton affinities of O=C1CCCCN1F, calculated (isolated molecules, 298.15 K, machine-learned potential, ±0.5 kcal/mol)**

ion formed	atom	proton affinity (kcal/mol)
[OH+]=C1CCCCN1F	O	210.3